Tautomeric equilibria, computed (gas phase, 298.15 K, ±1.2 to 3 kJ/mol)

tautomer A               tautomer B               ΔH (A to B) (kJ/mol)  ΔG (A to B) (kJ/mol)
CC(C)(CC(=O)O)C(F)(F)F   CC(C)(C=C(O)O)C(F)(F)F   107                   108
CCC(O)(C#N)C(N)=O        CCC(O)(C#N)C(=N)O        63                    63
CC(=O)NC1C2CC21          C=C(O)NC1C2CC21          95                    99
CC(=O)NC1C2CC21          CC(O)=NC1C2CC21          48                    53
CC(=O)OC=O               C=C(O)OC=O               88                    93
C#CCC(O)COC(C)=O         C#CCC(O)COC(=C)O         110                   110
C=CC(CC(=O)O)SC=CCO      C=CC(C=C(O)O)SC=CCO      102                   93
COC(=O)c1coc(O)n1        COC(=O)c1coc(=O)[nH]1    -50                   -51
O=C(Cc1ccccc1)C(O)C1CO1  OC(=Cc1ccccc1)C(O)C1CO1  36                    36
O=C(Cc1ccccc1)C(O)C1CO1  O=C(C(O)Cc1ccccc1)C1CO1  6                     7
O=C(Cc1ccccc1)C(O)C1CO1  OC(Cc1ccccc1)=C(O)C1CO1  34                    35
O=C(Cc1ccccc1)C(O)C1CO1  OC(=C1CO1)C(O)Cc1ccccc1  100                   97